Bonds broken and formed (calculated, isolated molecules, 298.15 K, bond dissociation enthalpies in kcal/mol, machine-learned potential, ±0.4 kcal/mol)

[N-]=[N+]=CCCCF + [H][H] (hydrogen) → CF (fluoromethane) + CCC=[N+]=[N-]
Broken: C-C in [N-]=[N+]=CCCCF 92.5, H-H in [H][H] (hydrogen) 104.1
Formed: C-H in CF (fluoromethane) 101.0, C-H in CCC=[N+]=[N-] 101.7
ΔH = 196.6 - 202.7 = -6.1 kcal/mol

[SiH3]CCCBr + CCl (chloromethane) → C[SiH2]CCCBr + Cl (hydrogen chloride)
Broken: Si-H in [SiH3]CCCBr 92.7, C-Cl in CCl (chloromethane) 83.6
Formed: Si-C in C[SiH2]CCCBr 90.6, H-Cl in Cl (hydrogen chloride) 103.0
ΔH = 176.3 - 193.6 = -17.3 kcal/mol

[SiH3]CCCc1cccs1 + BrBr (bromine) → [SiH3]CCC(Br)c1cccs1 + Br (hydrogen bromide)
Broken: C-H in [SiH3]CCCc1cccs1 85.2, Br-Br in BrBr (bromine) 46.0
Formed: C-Br in [SiH3]CCC(Br)c1cccs1 56.7, H-Br in Br (hydrogen bromide) 87.2
ΔH = 131.2 - 143.9 = -12.7 kcal/mol